# Computed effects of one substituent (isolated molecules, 298.15 K, ±2 kJ/mol)

## Bond dissociation enthalpy

| substituent | molecule | product | bond dissociation enthalpy (kJ/mol) |
| --- | --- | --- | --- |
| ethyl | CCC(N)C(=O)NCOC | CCC(N)[C]=O + COC[NH] | 411.9 |
| methylthio | COCNC(=O)C(N)SC | COC[NH] + CSC(N)[C]=O | 415.3 |
| cyano | COCNC(=O)C(N)C#N | COC[NH] + N#CC(N)[C]=O | 421.2 |
| dimethylamino | COCNC(=O)C(N)N(C)C | COC[NH] + CN(C)C(N)[C]=O | 421.3 |
| nitro | COCNC(=O)C(N)[N+](=O)[O-] | COC[NH] + NC([C]=O)[N+](=O)[O-] | 424.1 |
| formyl | COCNC(=O)C(N)C=O | COC[NH] + NC([C]=O)C=O | 427.7 |
| methylsulfonyl | COCNC(=O)C(N)S(C)(=O)=O | COC[NH] + CS(=O)(=O)C(N)[C]=O | 432.7 |
| carboxy | COCNC(=O)C(N)C(=O)O | COC[NH] + NC([C]=O)C(=O)O | 436.5 |

| substituent | molecule | product | bond dissociation enthalpy (kJ/mol) |
| --- | --- | --- | --- |
| isopropyl | CC(C)c1ccc2cccc(Br)c2c1 | CC(C)c1ccc2[c]ccc(Br)c2c1 + [H] | 474.9 |
| hydroxy | Oc1ccc2cccc(Br)c2c1 | Oc1ccc2[c]ccc(Br)c2c1 + [H] | 475.1 |
| benzyl | Brc1cccc2ccc(Cc3ccccc3)cc12 | Brc1cc[c]c2ccc(Cc3ccccc3)cc12 + [H] | 475.2 |
| vinyl | C=Cc1ccc2cccc(Br)c2c1 | C=Cc1ccc2[c]ccc(Br)c2c1 + [H] | 475.4 |
| hydroxymethyl | OCc1ccc2cccc(Br)c2c1 | OCc1ccc2[c]ccc(Br)c2c1 + [H] | 475.4 |
| methoxycarbonyl | COC(=O)c1ccc2cccc(Br)c2c1 | COC(=O)c1ccc2[c]ccc(Br)c2c1 + [H] | 476.0 |
| carboxy | O=C(O)c1ccc2cccc(Br)c2c1 | O=C(O)c1ccc2[c]ccc(Br)c2c1 + [H] | 476.3 |
| trifluoromethyl | FC(F)(F)c1ccc2cccc(Br)c2c1 | FC(F)(F)c1ccc2[c]ccc(Br)c2c1 + [H] | 476.5 |

## Deprotonation enthalpy

| substituent | molecule | product | deprotonation enthalpy (kJ/mol) |
| --- | --- | --- | --- |
| carboxy | CC(=O)C[SiH2]C(=O)O | CC(=O)[CH-][SiH2]C(=O)O | 1393.1 |
| acetamido | CC(=O)C[SiH2]NC(C)=O | CC(=O)[CH-][SiH2]NC(C)=O | 1444.0 |
| 2-hydroxyethyl | CC(=O)C[SiH2]CCO | CC(=O)[CH-][SiH2]CCO | 1449.8 |
| fluoro | CC(=O)C[SiH2]F | CC(=O)[CH-][SiH2]F | 1458.0 |
| methoxy | CO[SiH2]CC(C)=O | CO[SiH2][CH-]C(C)=O | 1470.8 |
| H | CC(=O)C[SiH3] | CC(=O)[CH-][SiH3] | 1481.5 |
| methyl | C[SiH2]CC(C)=O | C[SiH2][CH-]C(C)=O | 1487.9 |